Calculated enthalpies of isomers (isolated molecules, 298.15 K):

**C17H18BrNO (±0.9 kcal/mol)**

isomer: relative enthalpy (kcal/mol)
CC(=O)Nc1ccc([C@H](C)c2ccc(C)cc2)cc1Br: 0.0
CO[C@H](C)C(C)(C)c1ccc2c(C#N)cc(Br)cc2c1: 23.7

**C14H19F2N3O2 (±0.3 kcal/mol)**

N[C@H]1CC[C@@H](CC(=O)[C@H]2Cc3ncoc3C2)N(C(F)F)C1: 0.0
N[C@H]1CC[C@H](CC(=O)[C@H]2Cc3ncoc3C2)N(C(F)F)C1: 1.1
N[C@H]1CC[C@H](CC(=O)[C@@H]2Cc3ncoc3C2)N(C(F)F)C1: 2.0
N[C@H]1CC[C@@H](CC(=O)[C@@H]2Cc3ncoc3C2)N(C(F)F)C1: 1.9

**C7H11F3O2 (±0.2 kcal/mol)**

CC(C)(C)[C@H]1O[C@H]1OC(F)(F)F: 2.5
CC(C)(C)[C@H]1O[C@@H]1OC(F)(F)F: 0.0

**C9H10O4 (±0.2 kcal/mol)**

O=C(O)C[C@@H]1C=C[C@H](C(=O)O)C=C1: 0.0
O=C(O)C[C@@H]1C=C[C@@H](C(=O)O)C=C1: 0.1

**C10H17NO3 (±0.2 kcal/mol)**

CC(C)(C)[C@H]1CCC(=O)[C@@H]([N+](=O)[O-])C1: 0.1
CC(C)(C)[C@H]1CCC(=O)[C@H]([N+](=O)[O-])C1: 0.0

**C15H34N2OSi2 (±0.3 kcal/mol)**

CNC[Si](C)(C)[C@H]1CCO[C@H]2C[C@H]([Si](C)(C)C)N[C@@H]2C1: 2.7
CNC[Si](C)(C)[C@H]1CCO[C@H]2C[C@@H]([Si](C)(C)C)N[C@H]2C1: 0.0
CNC[Si](C)(C)[C@H]1CCO[C@H]2C[C@H]([Si](C)(C)C)N[C@H]2C1: 0.8
CNC[Si](C)(C)[C@H]1CCO[C@H]2C[C@@H]([Si](C)(C)C)N[C@@H]2C1: 3.7

**C10H16N4O2S2 (±0.3 kcal/mol)**

CN1C[C@](S)(NC(=O)c2cnns2)C[C@@H]1CCO: 0.0
CN1C[C@](S)(NC(=O)c2cnns2)C[C@H]1CCO: 3.9

**C7H10ClNS (±0.2 kcal/mol)**

N#C[C@H]1C[C@@H](S)CC[C@@H]1Cl: 1.0
N#C[C@H]1C[C@H](S)CC[C@H]1Cl: 0.7
N#C[C@H]1C[C@@H](S)CC[C@H]1Cl: 1.1
N#C[C@H]1C[C@H](S)CC[C@@H]1Cl: 0.0